# Computed electron affinities of radicals (isolated molecules, 298.15 K, ±2 kJ/mol)

radical                        anion                           electron affinity (kJ/mol)
C=CC1CC[C](C(=O)O)C(N)C1       C=CC1CC[C-](C(=O)O)C(N)C1       175.0
C=CC1CCC(C([O])=O)C(N)C1       C=CC1CCC(C(=O)[O-])C(N)C1       351.4
[NH]c1cccc(S(=O)(=O)NCCO)c1    [NH-]c1cccc(S(=O)(=O)NCCO)c1    231.0
Nc1cccc(S(=O)(=O)[N]CCO)c1     Nc1cccc(S(=O)(=O)[N-]CCO)c1     321.4
[CH2]C(=O)C(=C=O)Cc1ccc(C)cc1  [CH2-]C(=O)C(=C=O)Cc1ccc(C)cc1  210.6
[O]C=CC(=O)CCCl                O=C(C=C[O-])CCCl                305.5
[S]C(c1ccccc1)C1CO1            [S-]C(c1ccccc1)C1CO1            249.0